Bonds broken and formed (computed, isolated molecules, 298.15 K, bond dissociation enthalpies in kcal/mol, ±0.5 kcal/mol):

CC(C)c1cc(S)on1 + hydrogen chloride, Cl → CC(C)c1cc(Cl)on1 + hydrogen sulfide, S; broken C-S in CC(C)c1cc(S)on1 92.7, Cl-H in hydrogen chloride, Cl 103.0; formed C-Cl in CC(C)c1cc(Cl)on1 99.2, S-H in hydrogen sulfide, S 90.9; ΔH 195.7 - 190.1 = 5.6 kcal/mol

CCc1cc(C(C)C)no1 + hydrogen peroxide, OO → CC(C)c1cc(O)on1 + ethanol, CCO; broken C-C in CCc1cc(C(C)C)no1 110.6, O-O in hydrogen peroxide, OO 50.1; formed C-O in CC(C)c1cc(O)on1 118.4, C-O in ethanol, CCO 93.9; ΔH 160.7 - 212.3 = -51.6 kcal/mol

CCc1cc(C(F)(F)F)on1 + ammonia, N → Nc1cc(C(F)(F)F)on1 + ethane, CC; broken C-C in CCc1cc(C(F)(F)F)on1 110.1, N-H in ammonia, N 107.2; formed C-N in Nc1cc(C(F)(F)F)on1 111.3, C-H in ethane, CC 101.0; ΔH 217.3 - 212.3 = 5.0 kcal/mol

CCc1cc(C)on1 + hydrogen chloride, Cl → Cc1cc(Cl)no1 + ethane, CC; broken C-C in CCc1cc(C)on1 108.2, Cl-H in hydrogen chloride, Cl 103.0; formed C-Cl in Cc1cc(Cl)no1 97.9, C-H in ethane, CC 101.0; ΔH 211.2 - 198.9 = 12.3 kcal/mol